Bonds broken and formed (computed, isolated molecules, 298.15 K, bond dissociation enthalpies in kJ/mol, machine-learned potential, ±2 kJ/mol):

CC(=O)OC1CCN(F)C1 + bromine (BrBr) → FN1CCC(Br)C1 + CC(=O)OBr: ΔH 97.7 kJ/mol
  broken: C-O in CC(=O)OC1CCN(F)C1 369.1, Br-Br in bromine (BrBr) 192.5
  formed: C-Br in FN1CCC(Br)C1 286.1, O-Br in CC(=O)OBr 177.8

O=[N+]([O-])c1ccc(-c2ccco2)s1 + chlorine (ClCl) → 2-chlorofuran (Clc1ccco1) + O=[N+]([O-])c1ccc(Cl)s1: ΔH -34.6 kJ/mol
  broken: C-C in O=[N+]([O-])c1ccc(-c2ccco2)s1 553.2, Cl-Cl in chlorine (ClCl) 242.0
  formed: C-Cl in 2-chlorofuran (Clc1ccco1) 423.1, C-Cl in O=[N+]([O-])c1ccc(Cl)s1 406.7